Bond dissociation enthalpies, calculated (isolated molecules, 298.15 K, some bonds left out, ±2 kJ/mol)

CN(C)CC=Cc1cccc(C(=O)O)c1:

| bond | radicals formed | bond dissociation enthalpy (kJ/mol) |
| --- | --- | --- |
| C-N | [CH3] + C[N]CC=Cc1cccc(C(=O)O)c1 | 332 |
| C-N | C[N]C + [CH2]C=Cc1cccc(C(=O)O)c1 | 255 |
| C-C | [CH2]N(C)C + [CH]=Cc1cccc(C(=O)O)c1 | 390 |
| C-C | [CH]=CCN(C)C + O=C(O)c1c[c]ccc1 | 491 |
| C-C | CN(C)CC=Cc1c[c]ccc1 + O=[C]O | 447 |
| C-O | CN(C)CC=Cc1cccc([C]=O)c1 + [OH] | 458 |
| C-H | [CH2]N(C)CC=Cc1cccc(C(=O)O)c1 + [H] | 389 |
| C-H | CN(C)[CH]C=Cc1cccc(C(=O)O)c1 + [H] | 325 |
| C-H | CN(C)C[C]=Cc1cccc(C(=O)O)c1 + [H] | 457 |
| C-H | CN(C)CC=[C]c1cccc(C(=O)O)c1 + [H] | 438 |
| C-H | CN(C)CC=Cc1[c]ccc(C(=O)O)c1 + [H] | 470 |
| C-H | CN(C)CC=Cc1c[c]cc(C(=O)O)c1 + [H] | 472 |
| C-H | CN(C)CC=Cc1cc[c]c(C(=O)O)c1 + [H] | 478 |
| O-H | CN(C)CC=Cc1cccc(C([O])=O)c1 + [H] | 458 |
| C-H | CN(C)CC=Cc1[c]c(C(=O)O)ccc1 + [H] | 474 |

CN(C)CC=Cc1cccc(C(C)(C)C)c1:

| bond | radicals formed | bond dissociation enthalpy (kJ/mol) |
| --- | --- | --- |
| C-N | [CH3] + C[N]CC=Cc1cccc(C(C)(C)C)c1 | 333 |
| C-N | C[N]C + [CH2]C=Cc1cccc(C(C)(C)C)c1 | 255 |
| C-C | [CH2]N(C)C + [CH]=Cc1cccc(C(C)(C)C)c1 | 394 |
| C-C | [CH]=CCN(C)C + CC(C)(C)c1c[c]ccc1 | 489 |
| C-C | CN(C)CC=Cc1c[c]ccc1 + C[C](C)C | 411 |
| C-H | [CH2]N(C)CC=Cc1cccc(C(C)(C)C)c1 + [H] | 388 |
| C-H | CN(C)[CH]C=Cc1cccc(C(C)(C)C)c1 + [H] | 327 |
| C-H | CN(C)C[C]=Cc1cccc(C(C)(C)C)c1 + [H] | 457 |
| C-H | CN(C)CC=[C]c1cccc(C(C)(C)C)c1 + [H] | 436 |
| C-H | CN(C)CC=Cc1[c]ccc(C(C)(C)C)c1 + [H] | 473 |
| C-H | CN(C)CC=Cc1c[c]cc(C(C)(C)C)c1 + [H] | 470 |
| C-H | CN(C)CC=Cc1cc[c]c(C(C)(C)C)c1 + [H] | 467 |
| C-H | [CH2]C(C)(C)c1cccc(C=CCN(C)C)c1 + [H] | 429 |
| C-H | CN(C)CC=Cc1[c]c(C(C)(C)C)ccc1 + [H] | 463 |

CN(C)CC=Cc1cccc(C=O)c1:

| bond | radicals formed | bond dissociation enthalpy (kJ/mol) |
| --- | --- | --- |
| C-N | [CH3] + C[N]CC=Cc1cccc(C=O)c1 | 332 |
| C-N | C[N]C + [CH2]C=Cc1cccc(C=O)c1 | 255 |
| C-C | [CH2]N(C)C + [CH]=Cc1cccc(C=O)c1 | 390 |
| C-C | [CH]=CCN(C)C + O=Cc1c[c]ccc1 | 491 |
| C-C | CN(C)CC=Cc1c[c]ccc1 + [CH]=O | 414 |
| C-H | [CH2]N(C)CC=Cc1cccc(C=O)c1 + [H] | 388 |
| C-H | CN(C)[CH]C=Cc1cccc(C=O)c1 + [H] | 309 |
| C-H | CN(C)C[C]=Cc1cccc(C=O)c1 + [H] | 456 |
| C-H | CN(C)CC=[C]c1cccc(C=O)c1 + [H] | 436 |
| C-H | CN(C)CC=Cc1[c]ccc(C=O)c1 + [H] | 470 |
| C-H | CN(C)CC=Cc1c[c]cc(C=O)c1 + [H] | 472 |
| C-H | CN(C)CC=Cc1cc[c]c(C=O)c1 + [H] | 476 |
| C-H | CN(C)CC=Cc1cccc([C]=O)c1 + [H] | 381 |
| C-H | CN(C)CC=Cc1[c]c(C=O)ccc1 + [H] | 476 |

CN(C)CC=Cc1cccc(CN)c1:

| bond | radicals formed | bond dissociation enthalpy (kJ/mol) |
| --- | --- | --- |
| C-N | [CH3] + C[N]CC=Cc1cccc(CN)c1 | 332 |
| C-N | C[N]C + [CH2]C=Cc1cccc(CN)c1 | 254 |
| C-C | [CH2]N(C)C + [CH]=Cc1cccc(CN)c1 | 394 |
| C-C | [CH]=CCN(C)C + NCc1c[c]ccc1 | 489 |
| C-C | CN(C)CC=Cc1c[c]ccc1 + [CH2]N | 398 |
| C-N | [CH2]c1cccc(C=CCN(C)C)c1 + [NH2] | 306 |
| C-H | [CH2]N(C)CC=Cc1cccc(CN)c1 + [H] | 388 |
| C-H | CN(C)[CH]C=Cc1cccc(CN)c1 + [H] | 326 |
| C-H | CN(C)C[C]=Cc1cccc(CN)c1 + [H] | 457 |
| C-H | CN(C)CC=[C]c1cccc(CN)c1 + [H] | 436 |
| C-H | CN(C)CC=Cc1[c]ccc(CN)c1 + [H] | 470 |
| C-H | CN(C)CC=Cc1c[c]cc(CN)c1 + [H] | 470 |
| C-H | CN(C)CC=Cc1cc[c]c(CN)c1 + [H] | 472 |
| C-H | CN(C)CC=Cc1cccc([CH]N)c1 + [H] | 335 |
| N-H | CN(C)CC=Cc1cccc(C[NH])c1 + [H] | 418 |
| C-H | CN(C)CC=Cc1[c]c(CN)ccc1 + [H] | 468 |

CN(C)CC=Cc1cccc(CO)c1:

| bond | radicals formed | bond dissociation enthalpy (kJ/mol) |
| --- | --- | --- |
| C-N | [CH3] + C[N]CC=Cc1cccc(CO)c1 | 333 |
| C-N | C[N]C + [CH2]C=Cc1cccc(CO)c1 | 255 |
| C-C | [CH2]N(C)C + [CH]=Cc1cccc(CO)c1 | 394 |
| C-C | [CH]=CCN(C)C + OCc1c[c]ccc1 | 489 |
| C-C | CN(C)CC=Cc1c[c]ccc1 + [CH2]O | 414 |
| C-O | [CH2]c1cccc(C=CCN(C)C)c1 + [OH] | 340 |
| C-H | [CH2]N(C)CC=Cc1cccc(CO)c1 + [H] | 392 |
| C-H | CN(C)[CH]C=Cc1cccc(CO)c1 + [H] | 310 |
| C-H | CN(C)C[C]=Cc1cccc(CO)c1 + [H] | 457 |
| C-H | CN(C)CC=[C]c1cccc(CO)c1 + [H] | 435 |
| C-H | CN(C)CC=Cc1[c]ccc(CO)c1 + [H] | 470 |
| C-H | CN(C)CC=Cc1c[c]cc(CO)c1 + [H] | 471 |
| C-H | CN(C)CC=Cc1cc[c]c(CO)c1 + [H] | 473 |
| C-H | CN(C)CC=Cc1cccc([CH]O)c1 + [H] | 349 |
| O-H | CN(C)CC=Cc1cccc(C[O])c1 + [H] | 439 |
| C-H | CN(C)CC=Cc1[c]c(CO)ccc1 + [H] | 473 |

CN(C)CC=Cc1cccc(Cl)c1:

| bond | radicals formed | bond dissociation enthalpy (kJ/mol) |
| --- | --- | --- |
| C-N | [CH3] + C[N]CC=Cc1cccc(Cl)c1 | 331 |
| C-N | C[N]C + [CH2]C=Cc1cccc(Cl)c1 | 255 |
| C-C | [CH2]N(C)C + [CH]=Cc1cccc(Cl)c1 | 391 |
| C-C | [CH]=CCN(C)C + Clc1c[c]ccc1 | 490 |
| C-Cl | CN(C)CC=Cc1c[c]ccc1 + [Cl] | 405 |
| C-H | [CH2]N(C)CC=Cc1cccc(Cl)c1 + [H] | 388 |
| C-H | CN(C)[CH]C=Cc1cccc(Cl)c1 + [H] | 308 |
| C-H | CN(C)C[C]=Cc1cccc(Cl)c1 + [H] | 457 |
| C-H | CN(C)CC=[C]c1cccc(Cl)c1 + [H] | 444 |
| C-H | CN(C)CC=Cc1[c]ccc(Cl)c1 + [H] | 472 |
| C-H | CN(C)CC=Cc1c[c]cc(Cl)c1 + [H] | 472 |
| C-H | CN(C)CC=Cc1cc[c]c(Cl)c1 + [H] | 480 |
| C-H | CN(C)CC=Cc1[c]c(Cl)ccc1 + [H] | 477 |